Computed bond dissociation enthalpies (gas phase, 298.15 K, some bonds left out, ±1.9 kJ/mol):

CC(OO)[Si](C)(C)C:

bond: radicals formed | bond dissociation enthalpy (kJ/mol)
C-H: [CH2][Si](C)(C)C(C)OO + hydrogen atom, [H] | 423
C-H: [CH2]C(OO)[Si](C)(C)C + hydrogen atom, [H] | 415
C-Si: CC(OO)[Si](C)C + methyl radical, [CH3] | 388
O-H: CC(O[O])[Si](C)(C)C + hydrogen atom, [H] | 356
C-O: C[CH][Si](C)(C)C + [O]O | 277
O-O: CC([O])[Si](C)(C)C + hydroxyl radical, [OH] | 146

CC(OO)c1cccs1:

C-H: CC(OO)c1cc[c]s1 + hydrogen atom, [H] | 492
C-H: CC(OO)c1[c]ccs1 + hydrogen atom, [H] | 484
C-H: CC(OO)c1c[c]cs1 + hydrogen atom, [H] | 483
C-H: [CH2]C(OO)c1cccs1 + hydrogen atom, [H] | 432
O-H: CC(O[O])c1cccs1 + hydrogen atom, [H] | 362
C-O: C[CH]c1cccs1 + [O]O | 238
O-O: CC([O])c1cccs1 + hydroxyl radical, [OH] | 196

COC(=O)CCOO:

C-O: methoxy radical, C[O] + O=[C]CCOO | 423
C-H: [CH2]OC(=O)CCOO + hydrogen atom, [H] | 419
C-H: COC(=O)[CH]COO + hydrogen atom, [H] | 397
C-C: CO[C]=O + [CH2]COO | 397
C-O: methyl radical, [CH3] + [O]C(=O)CCOO | 370
O-H: COC(=O)CCO[O] + hydrogen atom, [H] | 361
C-O: [CH2]CC(=O)OC + [O]O | 295
O-O: COC(=O)CC[O] + hydroxyl radical, [OH] | 188

COCCCOO:

C-H: COC[CH]COO + hydrogen atom, [H] | 417
C-H: [CH2]OCCCOO + hydrogen atom, [H] | 407
C-H: CO[CH]CCOO + hydrogen atom, [H] | 402
C-C: [CH2]OC + [CH2]COO | 376
C-O: methoxy radical, C[O] + [CH2]CCOO | 369
O-H: COCCCO[O] + hydrogen atom, [H] | 363
C-O: methyl radical, [CH3] + [O]CCCOO | 354
C-O: [CH2]CCOC + [O]O | 304
O-O: COCCC[O] + hydroxyl radical, [OH] | 191

CSC(C)OO:

C-H: [CH2]C(OO)SC + hydrogen atom, [H] | 426
C-H: [CH2]SC(C)OO + hydrogen atom, [H] | 397
O-H: CSC(C)O[O] + hydrogen atom, [H] | 364
C-S: methyl radical, [CH3] + CC([S])OO | 312
C-O: C[CH]SC + [O]O | 279
O-O: CSC(C)[O] + hydroxyl radical, [OH] | 177

O=C(O)CCCOO:

C-O: O=[C]CCCOO + hydroxyl radical, [OH] | 453
O-H: [O]C(=O)CCCOO + hydrogen atom, [H] | 452
C-H: O=C(O)C[CH]COO + hydrogen atom, [H] | 408
C-C: O=[C]O + [CH2]CCOO | 393
C-H: O=C(O)[CH]CCOO + hydrogen atom, [H] | 381
C-C: [CH2]C(=O)O + [CH2]COO | 367
O-H: [O]OCCCC(=O)O + hydrogen atom, [H] | 357
C-O: [CH2]CCC(=O)O + [O]O | 298
O-O: [O]CCCC(=O)O + hydroxyl radical, [OH] | 184

O=CCCOO:

C-H: O=C[CH]COO + hydrogen atom, [H] | 381
C-H: O=[C]CCOO + hydrogen atom, [H] | 375
O-H: [O]OCCC=O + hydrogen atom, [H] | 359
C-C: formyl radical, [CH]=O + [CH2]COO | 352
C-O: [CH2]CC=O + [O]O | 292
O-O: [O]CCC=O + hydroxyl radical, [OH] | 187

OCCCCOO:

O-H: [O]CCCCOO + hydrogen atom, [H] | 442
C-H: OC[CH]CCOO + hydrogen atom, [H] | 411
C-H: OCC[CH]COO + hydrogen atom, [H] | 407
C-O: hydroxyl radical, [OH] + [CH2]CCCOO | 402
C-H: O[CH]CCCOO + hydrogen atom, [H] | 398
C-C: [CH2]CO + [CH2]COO | 385
C-C: [CH2]O + [CH2]CCOO | 368
O-H: [O]OCCCCO + hydrogen atom, [H] | 362
C-O: [CH2]CCCO + [O]O | 302
O-O: [O]CCCCO + hydroxyl radical, [OH] | 187